## Computed isomers (gas phase, 298.15 K)

### CH5BN2O2 (±0.16 kcal/mol)

isomer: enthalpy above the lowest of these (kcal/mol)
N/N=C/B(O)O: 0.0
N/N=C\B(O)O: 3.9

### C10H12N4O (±0.7 kcal/mol)

CC(=O)Nc1ccc2nc(CN)[nH]c2c1: 0.0
N#CC[C@H](N)C(=O)NCc1ccncc1: 20.1
CN(C)c1ccc2nc(C(N)=O)[nH]c2c1: 4.9
NN[C@H](CO)c1ccc2nnccc2c1: 71.1
C#Cc1cn([C@H](C#C)[C@H](O)N(C)C)nn1: 142.3

### C17H31N3O (±0.3 kcal/mol)

CCN(C[C@@H]1CC[C@@](C#N)(OC)CC1)[C@H]1CC[C@@H]1N(C)C: 0.0
CCN(C[C@@H]1CC[C@@](C#N)(OC)CC1)[C@H]1CC[C@H]1N(C)C: 4.7
CCN(C[C@@H]1CC[C@](C#N)(OC)CC1)[C@H]1CC[C@@H]1N(C)C: 1.2
CCN(C[C@@H]1CC[C@](C#N)(OC)CC1)[C@H]1CC[C@H]1N(C)C: 3.9

### C15H26O3S (±0.3 kcal/mol)

C=C[C@H]1COC[C@H]([C@H](O)[C@H]2CCC[C@@H](OCC)S2)C1: 2.2
C=C[C@H]1COC[C@H]([C@@H](O)[C@@H]2CCC[C@H](OCC)S2)C1: 0.0